**Isomers (computed, gas phase, 298.15 K, from a machine-learned potential, ±0.3 kcal/mol)**

C13H19F2N5O:

isomer	ΔH relative to the lowest isomer listed (kcal/mol)
Cc1nncn1C(F)(F)/N=C/[C@@H]1CCCNC[C@@H](C=O)C1	0.0
Cc1nncn1C(F)(F)/N=C/[C@@H]1CCCNC[C@H](C=O)C1	3.2
Cc1nncn1C(F)(F)/N=C\[C@@H]1CCCNC[C@H](C=O)C1	4.0
Cc1nncn1C(F)(F)/N=C\[C@@H]1CCCNC[C@@H](C=O)C1	5.7

C10H12ClN3O2:

isomer	ΔH relative to the lowest isomer listed (kcal/mol)
COCC(=O)[C@@H]1Cc2cnnnc2C[C@@H]1Cl	0.0
COCC(=O)[C@@H]1Cc2cnnnc2C[C@H]1Cl	0.9

C10H16O:

isomer	ΔH relative to the lowest isomer listed (kcal/mol)
CC(=O)[C@@]12CCCC[C@@H]1CC2	0.0
CC(=O)[C@@]12CCCC[C@H]1CC2	9.1